**Geometry and vibrations of CS(=O)(=O)C[C@@H](N)O, C3H9NO3S (computed, gas phase, Å, at the energy minimum)**

Vibrational wavenumbers, cm⁻¹: 57, 110, 187, 211, 265, 290, 301, 347, 363, 464, 476, 507, 547, 571, 722, 805, 869, 895, 956, 973, 994, 1071, 1124, 1161, 1188, 1236, 1281, 1350, 1364, 1367, 1394, 1438, 1463, 1465, 1477, 1676, 3012, 3063, 3068, 3139, 3168, 3178, 3500, 3585, 3720
Zero-point energy: 361 kJ/mol
Entropy at 298.15 K (vibrations below 60 cm^-1 counted as 60): 389.4 J/(mol K)
Rotational constants (GHz): 3.199, 1.129, 1.055

17
CS(=O)(=O)C[C@@H](N)O C3H9NO3S
C 0.0773 -2.2653 0.2995
S 0.9967 -0.8539 0.8280
O 1.3349 -1.0358 2.2061
O 2.0405 -0.6309 -0.1412
C -0.1586 0.4882 0.7088
C -0.3935 0.9768 -0.7196
N -1.5019 1.8853 -0.7069
O 0.7606 1.6075 -1.2332
H 0.7794 -3.0952 0.3286
H -0.2803 -2.1126 -0.7150
H -0.7414 -2.4365 0.9922
H -1.0859 0.1603 1.1752
H 0.2838 1.2851 1.3086
H -0.6722 0.1324 -1.3593
H -1.2482 2.7124 -0.1796
H -1.6898 2.1925 -1.6523
H 1.4986 0.9897 -1.1399